# Electron affinities of radicals (calculated, gas phase, 298.15 K, from a machine-learned potential, ±1.8 kJ/mol)

| radical | anion | electron affinity (kJ/mol) |
| --- | --- | --- |
| C1[N]C2OCC2S1 | C1[N-]C2OCC2S1 | 213 |